Bonds broken and formed (calculated, gas phase, 298.15 K, bond dissociation enthalpies in kJ/mol, ±2 kJ/mol)

COc1ccc(CO[SiH3])cc1 + Cl (hydrogen chloride) -> COc1ccc(CO[SiH3])c(Cl)c1 + [H][H] (hydrogen); broken C-H in COc1ccc(CO[SiH3])cc1 471.1, Cl-H in Cl (hydrogen chloride) 431.1; formed C-Cl in COc1ccc(CO[SiH3])c(Cl)c1 406.1, H-H in [H][H] (hydrogen) 435.4; ΔH 902.2 - 841.5 = 60.7 kJ/mol